Conformers (computed, gas phase, atoms numbered as in the SMILES, hydrogens last, ±0.4 kJ/mol)

CN[C@H]1O[C@H](B(O)O)[C@@H]1[P@](CCc1ccns1)[C@@H](C)SC

conformer: shape, energy above the lowest (kJ/mol)
- 1: C1-N2-C3-O4 68°; O4-C5-B6-O7 180°; C5-B6-O7-H28 -179°; C5-B6-O8-H29 0°; C5-C9-P10-C11 -179°; hydrogen bond O8-H···O4 2.15 Å, 0.00
- 2: C1-N2-C3-O4 -50°; O4-C5-B6-O7 155°; C5-B6-O7-H28 170°; C5-B6-O8-H29 -174°; C5-C9-P10-C11 -74°, 25.79
- 3: C1-N2-C3-O4 71°; O4-C5-B6-O7 -49°; C5-B6-O7-H28 179°; C5-B6-O8-H29 0°; C5-C9-P10-C11 -101°, 30.64
- 4: C1-N2-C3-O4 174°; O4-C5-B6-O7 166°; C5-B6-O7-H28 177°; C5-B6-O8-H29 -179°; C5-C9-P10-C11 -146°, 51.16
- 5: C1-N2-C3-O4 -72°; O4-C5-B6-O7 144°; C5-B6-O7-H28 173°; C5-B6-O8-H29 -173°; C5-C9-P10-C11 -123°, 57.53

CN[C@H]1O[C@@H](B(O)O)[C@H]1[P@](CCc1ccns1)[C@@H](C)SC

- 1: C1-N2-C3-O4 67°; O4-C5-B6-O7 1°; C5-B6-O7-H28 -1°; C5-B6-O8-H29 -176°; C5-C9-P10-C11 -82°; hydrogen bond O7-H···O4 2.13 Å, 0.00
- 2: C1-N2-C3-O4 67°; O4-C5-B6-O7 -178°; C5-B6-O7-H28 -178°; C5-B6-O8-H29 1°; C5-C9-P10-C11 -83°; hydrogen bond O8-H···O4 2.11 Å, 8.78
- 3: C1-N2-C3-O4 81°; O4-C5-B6-O7 35°; C5-B6-O7-H28 8°; C5-B6-O8-H29 -178°; C5-C9-P10-C11 -66°; hydrogen bond O7-H···N2 1.89 Å, 22.77
- 4: C1-N2-C3-O4 68°; O4-C5-B6-O7 -175°; C5-B6-O7-H28 -2°; C5-B6-O8-H29 -4°; C5-C9-P10-C11 -95°; hydrogen bond O8-H···O4 2.07 Å, 25.26
- 5: C1-N2-C3-O4 67°; O4-C5-B6-O7 15°; C5-B6-O7-H28 177°; C5-B6-O8-H29 -176°; C5-C9-P10-C11 -86°, 38.28

CN[C@H]1O[C@H](N(N)C(C)(C)C)C[C@H](C(=O)COC)S1

- 1: C1-N2-C3-O4 64°; O4-C5-N6-N7 -58°; C5-N6-N7-H26 -88°; C5-N6-C8-C9 -82°; C12-C13-C14-O15 -2°, 0.00
- 2: C1-N2-C3-O4 54°; O4-C5-N6-N7 -59°; C5-N6-N7-H26 79°; C5-N6-C8-C9 -44°; C12-C13-C14-O15 2°, 12.69
- 3: C1-N2-C3-O4 65°; O4-C5-N6-N7 -66°; C5-N6-N7-H26 -49°; C5-N6-C8-C9 -40°; C12-C13-C14-O15 85°; N2 on C3 axial; N6 on C5 equatorial; C14 on C13 equatorial, 23.37
- 4: C1-N2-C3-O4 70°; O4-C5-N6-N7 58°; C5-N6-N7-H26 78°; C5-N6-C8-C9 51°; C12-C13-C14-O15 -117°; N2 on C3 axial; N6 on C5 equatorial; C14 on C13 equatorial, 27.67
- 5: C1-N2-C3-O4 -46°; O4-C5-N6-N7 -179°; C5-N6-N7-H26 81°; C5-N6-C8-C9 54°; C12-C13-C14-O15 -6°, 30.10